Bonds broken and formed (calculated, isolated molecules, 298.15 K, bond dissociation enthalpies in kJ/mol, ±2 kJ/mol)

CCCC(=O)OCS(C)(=O)=O + S -> CCCS + CS(=O)(=O)COC=O; broken C-C in CCCC(=O)OCS(C)(=O)=O 400, S-H in S 380; formed C-S in CCCS 313, C-H in CS(=O)(=O)COC=O 417; ΔH 780 - 730 = 50 kJ/mol

CSCC(=O)C=CCN(C)C + Br -> CN(C)CC=CC(=O)CBr + CS; broken C-S in CSCC(=O)C=CCN(C)C 283, Br-H in Br 365; formed C-Br in CN(C)CC=CC(=O)CBr 263, S-H in CS 360; ΔH 648 - 623 = 25 kJ/mol